Relaxed molecules, calculated positions (pm). Atoms in the order of the SMILES, hydrogens last

O=C1N[C@@H]([C@@H]2CO2)[C@H]1c1cccs1

Double bond: O1=C2
Aromatic bonds: C9:C10, C9:S13, C10:C11, C11:C12, C12:S13

atom x y z
O1 296.2 65.4 30.7
C2 211.7 19.6 -41.3
N3 195.7 -102.3 -100.8
C4 63.7 -75.3 -156.2
C5 -46.4 -158.1 -96.6
C6 -38.5 -210.8 39.0
O7 -13.3 -295.4 -74.2
C8 78.9 71.0 -101.7
C9 -20.7 121.4 -3.5
C10 -6.3 135.4 131.8
C11 -124.0 184.4 195.1
C12 -225.5 206.9 106.7
S13 -178.4 169.6 -53.7
H14 246.2 -188.9 -90.9
H15 60.9 -81.7 -265.1
H16 -144.6 -142.2 -139.7
H17 48.4 -189.0 99.7
H18 -130.2 -232.1 92.2
H19 96.8 142.4 -182.0
H20 86.1 113.1 182.8
H21 -132.5 202.5 301.0
H22 -324.5 243.9 126.8

COC[C@@H]1CC[C@@H](CO)C1

atom x y z
C1 197.6 316.3 179.4
O2 145.0 186.1 169.9
C3 49.6 176.2 66.6
C4 -2.5 34.7 60.7
C5 104.4 -69.8 28.4
C6 23.2 -186.4 -26.7
C7 -78.4 -118.0 -118.8
C8 -203.3 -199.7 -144.6
O9 -177.8 -321.0 -213.4
C10 -109.6 16.1 -49.0
H11 118.8 389.2 200.5
H12 248.3 345.4 86.9
H13 269.4 316.6 261.0
H14 95.5 202.8 -29.8
H15 -32.6 246.9 84.7
H16 -45.8 10.8 158.1
H17 165.7 -95.0 114.7
H18 170.9 -31.2 -49.5
H19 84.1 -260.8 -77.8
H20 -29.5 -236.2 55.5
H21 -30.2 -98.9 -214.9
H22 -272.6 -144.2 -207.6
H23 -253.8 -219.2 -49.1
H24 -119.3 -374.1 -159.1
H25 -107.4 98.4 -120.6
H26 -209.8 15.1 -5.5